Enthalpies of homolysis, calculated (gas phase, 298.15 K, some bonds left out, ±0.5 kcal/mol):

**C#CC(N)C(=O)OC**

| bond | radicals formed | enthalpy of homolysis (kcal/mol) |
| --- | --- | --- |
| C-H | [C]#CC(N)C(=O)OC + [H] (hydrogen atom) | 133.1 |
| N-H | C#CC([NH])C(=O)OC + [H] (hydrogen atom) | 102.8 |
| C-C | [C]#C + COC(=O)[CH]N | 101.8 |
| C-O | C#CC(N)[C]=O + C[O] (methoxy radical) | 100.1 |
| C-H | C#CC(N)C(=O)O[CH2] + [H] (hydrogen atom) | 99.9 |
| C-C | C#C[CH]N + CO[C]=O | 72.7 |
| C-H | C#C[C](N)C(=O)OC + [H] (hydrogen atom) | 71.7 |
| C-N | C#C[CH]C(=O)OC + [NH2] (amino radical) | 70.4 |

**C#CC(N)C(=O)OCN**

| bond | radicals formed | enthalpy of homolysis (kcal/mol) |
| --- | --- | --- |
| C-H | [C]#CC(N)C(=O)OCN + [H] (hydrogen atom) | 132.3 |
| N-H | C#CC(N)C(=O)OC[NH] + [H] (hydrogen atom) | 103.7 |
| N-H | C#CC([NH])C(=O)OCN + [H] (hydrogen atom) | 102.8 |
| C-C | [C]#C + N[CH]C(=O)OCN | 100.4 |
| C-O | C#CC(N)[C]=O + NC[O] | 99.4 |
| C-H | C#CC(N)C(=O)O[CH]N + [H] (hydrogen atom) | 97.1 |
| C-N | C#CC(N)C(=O)O[CH2] + [NH2] (amino radical) | 91.3 |
| C-H | C#C[C](N)C(=O)OCN + [H] (hydrogen atom) | 71.7 |
| C-C | C#C[CH]N + NCO[C]=O | 71.4 |
| C-N | C#C[CH]C(=O)OCN + [NH2] (amino radical) | 70.5 |

**C#CCOC(=O)C(N)F**

| bond | radicals formed | enthalpy of homolysis (kcal/mol) |
| --- | --- | --- |
| C-H | [C]#CCOC(=O)C(N)F + [H] (hydrogen atom) | 134.0 |
| C-C | [C]#C + [CH2]OC(=O)C(N)F | 121.3 |
| N-H | C#CCOC(=O)C([NH])F + [H] (hydrogen atom) | 106.3 |
| C-O | C#CC[O] + NC(F)[C]=O | 100.3 |
| C-F | C#CCOC(=O)[CH]N + [F] (fluorine atom) | 97.6 |
| C-C | C#CCO[C]=O + N[CH]F | 90.1 |
| C-N | C#CCOC(=O)[CH]F + [NH2] (amino radical) | 88.8 |
| C-H | C#CCOC(=O)[C](N)F + [H] (hydrogen atom) | 88.2 |
| C-H | C#C[CH]OC(=O)C(N)F + [H] (hydrogen atom) | 88.1 |
| C-O | C#C[CH2] + NC(F)C([O])=O | 77.0 |

**C#CCOC(=O)C(N)O**

| bond | radicals formed | enthalpy of homolysis (kcal/mol) |
| --- | --- | --- |
| C-H | [C]#CCOC(=O)C(N)O + [H] (hydrogen atom) | 134.0 |
| C-C | [C]#C + [CH2]OC(=O)C(N)O | 121.3 |
| O-H | C#CCOC(=O)C(N)[O] + [H] (hydrogen atom) | 108.8 |
| N-H | C#CCOC(=O)C([NH])O + [H] (hydrogen atom) | 103.0 |
| C-O | C#CC[O] + NC(O)[C]=O | 101.2 |
| C-C | C#CCO[C]=O + N[CH]O | 88.4 |
| C-H | C#C[CH]OC(=O)C(N)O + [H] (hydrogen atom) | 88.0 |
| C-O | C#CCOC(=O)[CH]N + [OH] (hydroxyl radical) | 79.8 |
| C-H | C#CCOC(=O)[C](N)O + [H] (hydrogen atom) | 78.5 |
| C-N | C#CCOC(=O)[CH]O + [NH2] (amino radical) | 75.4 |